## Reaction thermochemistry, calculated (gas phase, 298.15 K, from a machine-learned potential, ±0.03 eV)

reaction	heat of reaction (eV)	ΔG (eV)
CC1CCCCC1S(C)=O + water, O -> CSC1CCCCC1C + hydrogen peroxide, OO	2.265	2.196
CSC1CCC(Cl)CC1C + hydrogen chloride, Cl -> CSC1CCCCC1C + chlorine, ClCl	1.384	1.344
CSC1(Cl)CCCCC1C + hydrogen chloride, Cl -> CSC1CCCCC1C + chlorine, ClCl	1.379	1.320
CSC1CCCCC1C + formic acid, O=CO -> CSC1CCCCC1C(=O)O + methane, C	-0.402	-0.306
O=C(O)C1CCCCC1SCCl + hydrogen chloride, Cl -> CSC1CCCCC1C(=O)O + chlorine, ClCl	1.178	1.133
CSC1CC(Cl)CCC1C(=O)O + hydrogen chloride, Cl -> CSC1CCCCC1C(=O)O + chlorine, ClCl	1.369	1.348
methylthiocyclohexane, CSC1CCCCC1 + carbon dioxide, O=C=O -> CSC1CCCCC1C(=O)O	0.254	0.734
CN=C(C)C1CCCCC1SC + water, O -> CSC1CCCCC1C(C)=O + methylamine, CN	-0.023	-0.062
CSC1CCCC(Cl)C1C(C)=O + hydrogen chloride, Cl -> CSC1CCCCC1C(C)=O + chlorine, ClCl	1.260	1.232
CSC1(Cl)CCCCC1C(C)=O + hydrogen chloride, Cl -> CSC1CCCCC1C(C)=O + chlorine, ClCl	1.239	1.171
CSC1CCCCC1C(C)=NO + water, O -> CSC1CCCCC1C(C)=O + hydroxylamine, NO	0.441	0.387
CS(=O)C1CCCCC1C(F)(F)F + water, O -> CSC1CCCCC1C(F)(F)F + hydrogen peroxide, OO	2.256	2.199
CSC1CCCCC1C + fluoroform, FC(F)F -> CSC1CCCCC1C(F)(F)F + methane, C	-0.313	-0.202
FC(F)(F)C1CCCCC1SCCl + hydrogen chloride, Cl -> CSC1CCCCC1C(F)(F)F + chlorine, ClCl	1.208	1.172
CSC1C(Cl)CCCC1C(F)(F)F + hydrogen chloride, Cl -> CSC1CCCCC1C(F)(F)F + chlorine, ClCl	1.364	1.338
CSC1CCCC(Cl)C1C(N)=O + hydrogen chloride, Cl -> CSC1CCCCC1C(N)=O + chlorine, ClCl	1.346	1.279
CSC1(Cl)CCCCC1C(N)=O + hydrogen chloride, Cl -> CSC1CCCCC1C(N)=O + chlorine, ClCl	1.265	1.193
CSC1CCCCC1C(=O)O + ammonia, N -> CSC1CCCCC1C(N)=O + water, O	-0.053	-0.073
CS(=O)C1CCCCC1C(N)=O + water, O -> CSC1CCCCC1C(N)=O + hydrogen peroxide, OO	2.331	2.225
CSC1CCCC(Cl)C1CN + hydrogen chloride, Cl -> CSC1CCCCC1CN + chlorine, ClCl	1.400	1.363
methylamine, CN + CSC1CCCCC1C -> CSC1CCCCC1CN + methane, C	-0.215	-0.117
CS(=O)C1CCCCC1CN + water, O -> CSC1CCCCC1CN + hydrogen peroxide, OO	2.228	2.145
CSC1CCC(Cl)CC1CN + hydrogen chloride, Cl -> CSC1CCCCC1CN + chlorine, ClCl	1.394	1.365
CSC1CCCC(Cl)C1Cl + hydrogen chloride, Cl -> CSC1CCCCC1Cl + chlorine, ClCl	1.286	1.251
CSC1C=CCCC1 + hydrogen chloride, Cl -> CSC1CCCCC1Cl	-0.666	-0.181
CSC1=CCCCC1 + hydrogen chloride, Cl -> CSC1CCCCC1Cl	-0.618	-0.126
CS(=O)C1CCCCC1Cl + water, O -> CSC1CCCCC1Cl + hydrogen peroxide, OO	2.237	2.163
CSC1C(N)CCCC1Cl + hydrogen chloride, Cl -> CSC1CCCCC1N + chlorine, ClCl	1.338	1.306
CSC1(Cl)CCCCC1N + hydrogen chloride, Cl -> CSC1CCCCC1N + chlorine, ClCl	1.332	1.277
CS(=O)C1CCCCC1N + water, O -> CSC1CCCCC1N + hydrogen peroxide, OO	2.208	2.139
CSC1CC(Cl)CCC1NC(C)=O + hydrogen chloride, Cl -> CSC1CCCCC1NC(C)=O + chlorine, ClCl	1.342	1.320
acetic acid, CC(=O)O + CSC1CCCCC1N -> CSC1CCCCC1NC(C)=O + water, O	-0.246	-0.195
CSC1(Cl)CCCCC1NC(C)=O + hydrogen chloride, Cl -> CSC1CCCCC1NC(C)=O + chlorine, ClCl	1.356	1.291
CC(=O)NC1CCCCC1S(C)=O + water, O -> CSC1CCCCC1NC(C)=O + hydrogen peroxide, OO	2.270	2.179
CS(=O)C1CCCCC1O + water, O -> CSC1CCCCC1O + hydrogen peroxide, OO	2.224	2.151
CSC1CCCC(Cl)C1O + hydrogen chloride, Cl -> CSC1CCCCC1O + chlorine, ClCl	1.361	1.332
CSC1CC(Cl)CCC1O + hydrogen chloride, Cl -> CSC1CCCCC1O + chlorine, ClCl	1.370	1.348
CSC1=CCCCC1 + water, O -> CSC1CCCCC1O	-0.484	0.038
acetic acid, CC(=O)O + CSC1CCCCC1O -> CSC1CCCCC1OC(C)=O + water, O	-0.114	-0.033
ethane, CC + CSC1CCCCC1OC=O -> CSC1CCCCC1OC(C)=O + methane, C	-0.448	-0.432
CSC1C(Cl)CCCC1OC(C)=O + hydrogen chloride, Cl -> CSC1CCCCC1OC(C)=O + chlorine, ClCl	1.225	1.209
CC(=O)OC1CCCCC1S(C)=O + water, O -> CSC1CCCCC1OC(C)=O + hydrogen peroxide, OO	2.225	2.167
CSC1C(S)CCCC1Cl + hydrogen chloride, Cl -> CSC1CCCCC1S + chlorine, ClCl	1.339	1.309
CS(=O)C1CCCCC1S + water, O -> CSC1CCCCC1S + hydrogen peroxide, OO	2.271	2.202
CSC1CCC(Cl)CC1S + hydrogen chloride, Cl -> CSC1CCCCC1S + chlorine, ClCl	1.383	1.361